**Acidities (calculated, gas phase, 298.15 K, ±0.6 kcal/mol)**

CS(=O)(=O)COc1cccc(C=O)c1:

ion formed,atom,deprotonation enthalpy (kcal/mol)
CS(=O)(=O)[CH-]Oc1cccc(C=O)c1,C,353.6
[CH2-]S(=O)(=O)COc1cccc(C=O)c1,C,354.8

CS(=O)(=O)COc1cccc(CN)c1:

ion formed,atom,deprotonation enthalpy (kcal/mol)
CS(=O)(=O)[CH-]Oc1cccc(CN)c1,C,357.6
[CH2-]S(=O)(=O)COc1cccc(CN)c1,C,360.8
CS(=O)(=O)COc1cccc(C[NH-])c1,N,386.0

CS(=O)(=O)COc1cccc(CO)c1:

ion formed,atom,deprotonation enthalpy (kcal/mol)
CS(=O)(=O)[CH-]Oc1cccc(CO)c1,C,356.1
CS(=O)(=O)COc1cccc(C[O-])c1,O,357.2
[CH2-]S(=O)(=O)COc1cccc(CO)c1,C,357.7

CS(=O)(=O)COc1cccc(N)c1:

ion formed,atom,deprotonation enthalpy (kcal/mol)
CS(=O)(=O)COc1cccc([NH-])c1,N,356.0
[CH2-]S(=O)(=O)COc1cccc(N)c1,C,360.0
CS(=O)(=O)[CH-]Oc1cccc(N)c1,C,360.4

CS(=O)(=O)COc1cccc(O)c1:

ion formed,atom,deprotonation enthalpy (kcal/mol)
CS(=O)(=O)COc1cccc([O-])c1,O,337.2
CS(=O)(=O)[CH-]Oc1cccc(O)c1,C,357.4
[CH2-]S(=O)(=O)COc1cccc(O)c1,C,359.7

CS(=O)(=O)COc1cccc(S(C)(=O)=O)c1:

ion formed,atom,deprotonation enthalpy (kcal/mol)
CS(=O)(=O)[CH-]Oc1cccc(S(C)(=O)=O)c1,C,350.9
[CH2-]S(=O)(=O)COc1cccc(S(C)(=O)=O)c1,C,351.3
[CH2-]S(=O)(=O)c1cccc(OCS(C)(=O)=O)c1,C,358.7